## Isomers (calculated, gas phase, 298.15 K, machine-learned potential, ±0.01 eV)

### C11H9F3O

isomer                         ΔH relative to the lowest isomer listed (eV)
CC(=O)/C=C\c1ccc(C(F)(F)F)cc1  0.224
CC(=O)/C=C/c1ccc(C(F)(F)F)cc1  0.000

### C7H7N

isomer                  ΔH relative to the lowest isomer listed (eV)
C#C[C@@H]1CC[C@@H]1C#N  0.058
C#C[C@@H]1CC[C@H]1C#N   0.000

### C7H10N2OS

isomer              ΔH relative to the lowest isomer listed (eV)
NC/C(Cc1cccs1)=N\O  0.002
NC/C(Cc1cccs1)=N/O  0.000

### C14H22N4O3S

isomer                                                         ΔH relative to the lowest isomer listed (eV)
C[C@@H](O[C@@]12NC[C@@H](S)C[C@H]1[C@H]2CO)N(N)/C=C/c1ncco1    1.510
C[C@@H](O[C@@]12NC[C@H](S)C[C@@H]1[C@H]2CO)N(N)/C=C\c1ncco1    0.304
C[C@@H](O[C@@]12NC[C@@H](S)C[C@@H]1[C@H]2CO)N(N)/C=C/c1ncco1   0.053
C[C@@H](O[C@@]12NC[C@@H](S)C[C@@H]1[C@@H]2CO)N(N)/C=C/c1ncco1  0.000